# Reaction enthalpies from bond strengths (calculated, gas phase, 298.15 K, bond dissociation enthalpies in kcal/mol, ±0.5 kcal/mol)

C=CCNC(=O)C(N)OC + hydrogen peroxide (OO) → C=CCNC(=O)O + COC(N)O; broken C-C in C=CCNC(=O)C(N)OC 83.8, O-O in hydrogen peroxide (OO) 50.1; formed C-O in C=CCNC(=O)O 109.1, C-O in COC(N)O 100.8; ΔH 133.9 - 209.9 = -76.0 kcal/mol

NCCC=NCF + methane (C) → CCN=CCCN + hydrogen fluoride (F); broken C-F in NCCC=NCF 105.1, C-H in methane (C) 104.7; formed C-C in CCN=CCCN 79.2, F-H in hydrogen fluoride (F) 136.3; ΔH 209.8 - 215.5 = -5.7 kcal/mol

CCc1ncccc1Br + chloromethane (CCl) → methane (C) + CCc1nccc(Cl)c1Br; broken H-C in CCc1ncccc1Br 113.1, C-Cl in chloromethane (CCl) 83.6; formed H-C in methane (C) 104.7, C-Cl in CCc1nccc(Cl)c1Br 95.3; ΔH 196.7 - 200.0 = -3.3 kcal/mol